Conformers, computed (isolated molecules, atoms numbered as in the SMILES, hydrogens last, ±0.4 kJ/mol)

CC#CNC(=O)NC1CC1:

| conformer | shape | ΔE (kJ/mol) |
| --- | --- | --- |
| 1 | C3-N4-C5-O6 -179°; N4-C5-N7-C8 173°; C5-N7-C8-C9 75° | 0.00 |
| 2 | C3-N4-C5-O6 180°; N4-C5-N7-C8 180°; C5-N7-C8-C9 -37° | 10.19 |
| 3 | C3-N4-C5-O6 -2°; N4-C5-N7-C8 19°; C5-N7-C8-C9 -152° | 10.71 |
| 4 | C3-N4-C5-O6 -151°; N4-C5-N7-C8 22°; C5-N7-C8-C9 50° | 15.48 |
| 5 | C3-N4-C5-O6 -1°; N4-C5-N7-C8 172°; C5-N7-C8-C9 83° | 17.76 |

CC#CNC(=O)NC1CCC1:

| conformer | shape | ΔE (kJ/mol) |
| --- | --- | --- |
| 1 | C3-N4-C5-O6 179°; N4-C5-N7-C8 180°; C5-N7-C8-C9 127° | 0.00 |
| 2 | C3-N4-C5-O6 -177°; N4-C5-N7-C8 -176°; C5-N7-C8-C9 112° | 0.06 |
| 3 | C3-N4-C5-O6 179°; N4-C5-N7-C8 -179°; C5-N7-C8-C9 54° | 2.71 |
| 4 | C3-N4-C5-O6 180°; N4-C5-N7-C8 180°; C5-N7-C8-C9 -54° | 2.73 |
| 5 | C3-N4-C5-O6 178°; N4-C5-N7-C8 -175°; C5-N7-C8-C9 -76° | 7.90 |

CC#CNC(=O)NCC(=O)O:

| conformer | shape | ΔE (kJ/mol) |
| --- | --- | --- |
| 1 | C3-N4-C5-O6 -179°; N4-C5-N7-C8 179°; C5-N7-C8-C9 -178°; N7-C8-C9-O10 1°; C8-C9-O11-H19 180° | 0.00 |
| 2 | C3-N4-C5-O6 -179°; N4-C5-N7-C8 -174°; C5-N7-C8-C9 -77°; N7-C8-C9-O10 -123°; C8-C9-O11-H19 0°; hydrogen bond O11-H···O6 1.76 Å | 1.62 |
| 3 | C3-N4-C5-O6 178°; N4-C5-N7-C8 -175°; C5-N7-C8-C9 -77°; N7-C8-C9-O10 -122°; C8-C9-O11-H19 0°; hydrogen bond O11-H···O6 1.77 Å | 1.64 |
| 4 | C3-N4-C5-O6 -179°; N4-C5-N7-C8 -174°; C5-N7-C8-C9 -77°; N7-C8-C9-O10 -122°; C8-C9-O11-H19 0°; hydrogen bond O11-H···O6 1.77 Å | 1.70 |
| 5 | C3-N4-C5-O6 -178°; N4-C5-N7-C8 -167°; C5-N7-C8-C9 82°; N7-C8-C9-O10 6°; C8-C9-O11-H19 -179° | 2.78 |

19
CC#CNC(=O)NCC(=O)O conformer 1, 0.00 kJ/mol
C 0.24 -0.27 -3.68
C -0.52 -0.62 -2.49
C -1.16 -0.92 -1.51
N -1.83 -1.21 -0.38
C -1.43 -0.83 0.90
O -2.08 -1.14 1.88
N -0.29 -0.10 0.94
C 0.21 0.36 2.20
C 1.45 1.18 1.96
O 1.93 1.40 0.89
O 1.96 1.63 3.12
H -0.37 -0.41 -4.57
H 0.55 0.77 -3.65
H 1.13 -0.89 -3.79
H -2.67 -1.76 -0.41
H 0.21 0.15 0.10
H -0.53 0.98 2.72
H 0.45 -0.46 2.87
H 2.75 2.13 2.89

19
CC#CNC(=O)NCC(=O)O conformer 2, 1.62 kJ/mol
C -2.47 -0.60 3.00
C -1.86 0.19 1.93
C -1.38 0.87 1.06
N -0.79 1.58 0.07
C 0.29 1.15 -0.66
O 0.78 1.87 -1.53
N 0.77 -0.07 -0.35
C 1.98 -0.57 -0.96
C 1.80 -1.06 -2.40
O 2.08 -2.17 -2.74
O 1.33 -0.15 -3.26
H -3.24 -0.01 3.49
H -1.73 -0.87 3.75
H -2.92 -1.50 2.61
H -1.17 2.47 -0.21
H 0.28 -0.63 0.32
H 2.34 -1.41 -0.38
H 2.74 0.22 -0.96
H 1.19 0.70 -2.79

19
CC#CNC(=O)NCC(=O)O conformer 3, 1.64 kJ/mol
C 1.00 0.28 3.78
C 0.14 -0.14 2.68
C -0.58 -0.49 1.78
N -1.36 -0.87 0.74
C -1.16 -0.47 -0.56
O -1.89 -0.87 -1.46
N -0.13 0.37 -0.77
C 0.11 0.95 -2.08
C 0.76 -0.01 -3.07
O 1.80 0.23 -3.61
O 0.07 -1.13 -3.31
H 0.91 1.34 3.97
H 2.04 0.04 3.58
H 0.71 -0.25 4.69
H -2.09 -1.55 0.87
H 0.48 0.60 0.00
H -0.84 1.29 -2.49
H 0.78 1.80 -1.96
H -0.75 -1.13 -2.79

19
CC#CNC(=O)NCC(=O)O conformer 4, 1.70 kJ/mol
C -0.84 1.08 -3.69
C -0.39 1.32 -2.32
C -0.00 1.53 -1.20
N 0.42 1.72 0.07
C 0.33 0.77 1.07
O 0.72 1.03 2.21
N -0.19 -0.42 0.71
C -0.45 -1.44 1.70
C 0.79 -2.19 2.17
O 0.91 -3.38 2.07
O 1.74 -1.43 2.72
H -0.99 0.02 -3.86
H -0.10 1.44 -4.40
H -1.78 1.59 -3.88
H 0.86 2.58 0.34
H -0.42 -0.58 -0.25
H -1.13 -2.17 1.27
H -0.93 -0.98 2.57
H 1.45 -0.49 2.72

CC#CNC(=O)NCC(C)=O:

| conformer | shape | ΔE (kJ/mol) |
| --- | --- | --- |
| 1 | C3-N4-C5-O6 -179°; N4-C5-N7-C8 180°; C5-N7-C8-C9 -179°; N7-C8-C9-C10 -178° | 0.00 |
| 2 | C3-N4-C5-O6 177°; N4-C5-N7-C8 166°; C5-N7-C8-C9 -78°; N7-C8-C9-C10 167° | 5.32 |
| 3 | C3-N4-C5-O6 -179°; N4-C5-N7-C8 -178°; C5-N7-C8-C9 -93°; N7-C8-C9-C10 29° | 7.38 |
| 4 | C3-N4-C5-O6 180°; N4-C5-N7-C8 179°; C5-N7-C8-C9 93°; N7-C8-C9-C10 -30° | 7.38 |
| 5 | C3-N4-C5-O6 2°; N4-C5-N7-C8 -171°; C5-N7-C8-C9 154°; N7-C8-C9-C10 175° | 16.54 |

CC#CNC(=O)NN(C)C:

| conformer | shape | ΔE (kJ/mol) |
| --- | --- | --- |
| 1 | C3-N4-C5-O6 2°; N4-C5-N7-N8 -20°; C5-N7-N8-C9 144° | 0.00 |
| 2 | C3-N4-C5-O6 180°; N4-C5-N7-N8 -179°; C5-N7-N8-C9 62° | 3.76 |
| 3 | C3-N4-C5-O6 -180°; N4-C5-N7-N8 -169°; C5-N7-N8-C9 85° | 12.09 |
| 4 | C3-N4-C5-O6 -180°; N4-C5-N7-N8 169°; C5-N7-N8-C9 -85° | 12.18 |
| 5 | C3-N4-C5-O6 -152°; N4-C5-N7-N8 34°; C5-N7-N8-C9 -141° | 16.02 |

CC#CNC(=O)NO:

| conformer | shape | ΔE (kJ/mol) |
| --- | --- | --- |
| 1 | C3-N4-C5-O6 -179°; N4-C5-N7-O8 -168°; C5-N7-O8-H14 -7°; hydrogen bond O8-H···O6 1.96 Å | 0.00 |
| 2 | C3-N4-C5-O6 -1°; N4-C5-N7-O8 -23°; C5-N7-O8-H14 126° | 1.51 |
| 3 | C3-N4-C5-O6 156°; N4-C5-N7-O8 -43°; C5-N7-O8-H14 103° | 10.02 |
| 4 | C3-N4-C5-O6 1°; N4-C5-N7-O8 175°; C5-N7-O8-H14 -3°; hydrogen bond O8-H···O6 1.94 Å | 12.18 |
| 5 | C3-N4-C5-O6 154°; N4-C5-N7-O8 -30°; C5-N7-O8-H14 -60° | 26.97 |

14
CC#CNC(=O)NO conformer 1, 0.00 kJ/mol
C 2.27 1.64 1.06
C 1.18 1.16 0.22
C 0.26 0.79 -0.47
N -0.77 0.33 -1.21
C -1.52 -0.77 -0.88
O -2.44 -1.18 -1.58
N -1.21 -1.36 0.32
O -1.80 -2.62 0.48
H 3.20 1.72 0.49
H 2.05 2.62 1.48
H 2.44 0.95 1.88
H -1.04 0.80 -2.06
H -0.23 -1.41 0.56
H -2.39 -2.66 -0.30

14
CC#CNC(=O)NO conformer 2, 1.51 kJ/mol
C -3.22 -0.00 0.98
C -1.82 -0.15 0.57
C -0.67 -0.25 0.23
N 0.62 -0.37 -0.15
C 1.34 0.70 -0.62
O 0.92 1.82 -0.75
N 2.64 0.37 -1.04
O 3.16 -0.82 -0.45
H -3.35 -0.28 2.02
H -3.53 1.04 0.86
H -3.87 -0.62 0.37
H 1.12 -1.23 0.03
H 3.26 1.14 -0.83
H 3.42 -1.34 -1.21

14
CC#CNC(=O)NO conformer 3, 10.02 kJ/mol
C -1.54 1.48 -1.82
C -0.73 1.07 -0.67
C -0.07 0.74 0.28
N 0.68 0.40 1.36
C 1.47 -0.73 1.47
O 2.41 -0.78 2.23
N 1.15 -1.76 0.60
O -0.22 -2.03 0.44
H -1.00 2.16 -2.46
H -1.82 0.61 -2.41
H -2.46 1.96 -1.49
H 0.97 1.14 1.97
H 1.61 -2.61 0.90
H -0.44 -1.64 -0.41

14
CC#CNC(=O)NO conformer 4, 12.18 kJ/mol
C -0.25 3.16 -1.08
C 0.10 1.87 -0.47
C 0.38 0.81 0.00
N 0.69 -0.39 0.56
C -0.04 -1.52 0.29
O -0.99 -1.58 -0.45
N 0.46 -2.64 0.96
O -0.36 -3.77 0.75
H 0.57 3.54 -1.68
H -1.12 3.04 -1.72
H -0.49 3.90 -0.31
H 1.60 -0.50 0.98
H 0.53 -2.50 1.96
H -1.09 -3.40 0.22